# Bond dissociation enthalpies, calculated (gas phase, 298.15 K, some bonds left out, ±0.02 eV)

## COC(=O)N1CC1N

bond: radicals formed, bond dissociation enthalpy (eV)
C-O: [CH3] + NC1CN1C([O])=O, 3.752
C-O: C[O] + NC1CN1[C]=O, 4.353
C-N: CO[C]=O + NC1C[N]1, 3.958
C-N: COC(=O)N1[CH]C1 + [NH2], 4.201
C-H: [CH2]OC(=O)N1CC1N + [H], 4.309
C-H: COC(=O)N1[CH]C1N + [H], 4.552
C-H: COC(=O)N1C[C]1N + [H], 4.349
N-H: COC(=O)N1CC1[NH] + [H], 4.342

## COC1CN1CC#N

C-O: C[O] + N#CCN1[CH]C1, 4.101
C-N: COC1C[N]1 + [CH2]C#N, 3.149
C-C: [CH2]N1CC1OC + [C]#N, 4.942
C-H: [CH2]OC1CN1CC#N + [H], 4.244
C-H: CO[C]1CN1CC#N + [H], 4.466
C-H: COC1[CH]N1CC#N + [H], 4.560
C-H: COC1CN1[CH]C#N + [H], 3.743

## COCC1CN1[N+](=O)[O-]

C-O: [CH3] + [O]CC1CN1[N+](=O)[O-], 3.702
C-O: C[O] + [CH2]C1CN1[N+](=O)[O-], 3.648
C-C: [CH2]OC + O=[N+]([O-])N1[CH]C1, 4.142
C-H: [CH2]OCC1CN1[N+](=O)[O-] + [H], 4.232
C-H: CO[CH]C1CN1[N+](=O)[O-] + [H], 3.980
C-H: COC[C]1CN1[N+](=O)[O-] + [H], 4.567
C-H: COCC1[CH]N1[N+](=O)[O-] + [H], 4.620
N-N: COCC1C[N]1 + O=[N+][O-], 1.844

## COCN1CC1

C-O: [CH3] + [O]CN1CC1, 3.550
C-O: C[O] + [CH2]N1CC1, 3.659
C-N: [CH2]OC + C1C[N]1, 3.414
C-H: [CH2]OCN1CC1 + [H], 4.197
C-H: CO[CH]N1CC1 + [H], 4.092
C-H: COCN1[CH]C1 + [H], 4.533

## CP(C)C1CN1S

C-P: [CH3] + C[P]C1CN1S, 3.241
C-P: C[P]C + SN1[CH]C1, 3.379
N-S: CP(C)C1C[N]1 + [SH], 2.481
C-H: [CH2]P(C)C1CN1S + [H], 4.270
C-H: CP(C)[C]1CN1S + [H], 4.190
C-H: CP(C)C1[CH]N1S + [H], 4.461
S-H: CP(C)C1CN1[S] + [H], 3.294

## CP(C)N1CC1

C-P: [CH3] + C[P]N1CC1, 3.141
N-P: C[P]C + C1C[N]1, 3.109
C-H: [CH2]P(C)N1CC1 + [H], 4.290
C-H: CP(C)N1[CH]C1 + [H], 4.478